**Calculated reaction energies (gas phase, 298.15 K, ±0.5 kcal/mol)**

| reaction | type | heat of reaction (kcal/mol) | ΔG (kcal/mol) |
| --- | --- | --- | --- |
| CC(=O)C=C=O + C (methane) → C=C=O (ketene) + CC(C)=O (acetone) | exchange of groups with methane | 6.6 | 5.3 |
| CC(=O)C=C=O + ClCl (chlorine) → O=C=CC(=O)CCl + Cl (hydrogen chloride) | chlorination of a saturated carbon | -25.3 | -24.6 |
| CC(=O)CC=C=O + NO (hydroxylamine) → CC(CC=C=O)=NO + O (water) | oxime formation | -9.8 | -8.4 |
| CC(=O)CC=C=O + ClCl (chlorine) → O=C=CCC(=O)CCl + Cl (hydrogen chloride) | chlorination of a saturated carbon | -22.8 | -22.5 |
| CC(=O)NC=C=O + ClCl (chlorine) → O=C=CNC(=O)CCl + Cl (hydrogen chloride) | chlorination of a saturated carbon | -26.4 | -25.5 |
| CC(=O)NC=C=O + C (methane) → CC (ethane) + O=C=CNC=O | exchange of groups with methane | 9.5 | 9.1 |
| CC(=O)OC=C=O + O (water) → CC(=O)O (acetic acid) + O=C=CO | hydrolysis of the C(=O)-O bond | 4.5 | 2.7 |
| CC(=O)OC=C=O + C (methane) → CC (ethane) + O=C=COC=O | exchange of groups with methane | 10.5 | 10.4 |